A relaxed molecule, calculated positions (Å). Atoms in the order of the SMILES, hydrogens last

18
C5H3F6NO3
O -1.122 1.574 0.558
C -0.720 0.539 0.103
C -1.314 -0.821 0.395
O -2.344 -0.753 1.364
C -1.946 -0.980 2.625
F -2.953 -0.728 3.432
F -1.566 -2.252 2.808
F -0.903 -0.224 2.980
N 0.333 0.421 -0.844
C 1.247 1.280 -0.708
O 2.322 1.374 -1.521
C 2.441 0.511 -2.587
F 3.551 0.852 -3.209
F 2.541 -0.745 -2.193
F 1.429 0.622 -3.426
H -1.762 -1.196 -0.523
H -0.524 -1.513 0.685
H 1.294 2.041 0.064

Bonds of each atom but hydrogen, with their lengths:
O1: C2 1.200
C2: O1 1.200, C3 1.513, N9 1.421
C3: C2 1.513, O4 1.416, H16 1.088, H17 1.090
O4: C3 1.416, C5 1.342
C5: O4 1.342, F6 1.315, F7 1.340, F8 1.336
F6: C5 1.315
F7: C5 1.340
F8: C5 1.336
N9: C2 1.421, C10 1.262
C10: N9 1.262, O11 1.351, H18 1.085
O11: C10 1.351, C12 1.377
C12: O11 1.377, F13 1.317, F14 1.320, F15 1.319
F13: C12 1.317
F14: C12 1.320
F15: C12 1.319

Double bonds: O1=C2, N9=C10

SMILES: O=C(COC(F)(F)F)/N=C/OC(F)(F)F